Computed geometry and vibrations (isolated molecules, Å, at the energy minimum):

**CC(=O)[C@H]1N[C@H]1Oc1ccccc1, C10H11NO2**

Frequencies (harmonic, cm-1): 39, 51, 54, 102, 120, 154, 241, 251, 355, 377, 396, 420, 510, 539, 585, 613, 626, 657, 704, 765, 791, 839, 840, 847, 909, 911, 971, 982, 999, 1016, 1026, 1046, 1064, 1101, 1112, 1139, 1171, 1180, 1194, 1221, 1238, 1277, 1310, 1327, 1360, 1388, 1407, 1430, 1473, 1484, 1493, 1533, 1640, 1653, 1775, 3044, 3114, 3146, 3167, 3169, 3186, 3193, 3205, 3210, 3215, 3439
Zero-point energy: 121.2 kcal/mol
Entropy at 298.15 K (vibrations below 60 cm^-1 counted as 60): 453.5 J/(mol K)
Rotational constants (GHz): 2.050, 0.431, 0.390

24
C10H11NO2
C 1.772 0.541 -2.181
H 1.735 -0.157 1.235
N 1.470 1.638 0.086
C -1.966 -1.204 0.387
C 2.232 0.708 -0.762
C -2.110 0.473 2.597
H -2.161 1.132 3.452
H -0.134 1.127 2.054
H 2.151 -0.457 -4.026
H -1.887 -1.846 -0.477
C -0.894 -0.378 0.713
H 3.610 -0.087 -3.071
H -4.075 -0.332 2.895
C 1.330 0.214 0.301
O 0.194 -0.456 -0.122
C 2.569 -0.410 -3.026
C -0.956 0.469 1.814
H -3.939 -1.825 0.919
C -3.185 -0.346 2.285
H 3.301 0.677 -0.598
O 0.809 1.146 -2.593
H 0.687 1.956 -0.488
H 2.555 -1.399 -2.567
C -3.107 -1.184 1.174

**N#C[C@H]1CN[C@@H]2[C@H](C1)[C@@H](Br)CC[C@H]2Cl, C10H14BrClN2**

Frequencies (harmonic, cm-1): 50, 74, 90, 144, 154, 191, 204, 242, 265, 298, 327, 365, 373, 386, 409, 480, 487, 563, 611, 651, 702, 725, 777, 790, 814, 868, 889, 910, 944, 953, 980, 987, 1037, 1053, 1087, 1103, 1117, 1127, 1151, 1168, 1189, 1202, 1233, 1246, 1264, 1280, 1298, 1317, 1321, 1352, 1364, 1370, 1378, 1382, 1394, 1396, 1413, 1429, 1479, 1488, 1495, 1499, 1507, 2290, 2948, 2957, 3042, 3047, 3056, 3058, 3065, 3079, 3104, 3105, 3111, 3114, 3141, 3521
Zero-point energy: 146.5 kcal/mol
Entropy at 298.15 K (vibrations below 60 cm^-1 counted as 60): 474.9 J/(mol K)
Rotational constants (GHz): 0.556, 0.426, 0.289

28
C10H14BrClN2
H -0.283 1.400 -2.965
C 0.698 0.428 -1.325
Cl -2.246 -2.032 -1.583
H -2.912 -0.385 -0.083
H 0.798 1.354 -0.768
C -0.437 0.532 -2.327
C 1.963 1.445 1.405
C -1.991 -0.516 -0.650
H 2.615 -0.884 0.194
H 0.547 -1.670 -1.021
C 0.115 0.131 2.360
C -0.829 -0.724 0.314
H -1.751 0.504 1.657
H -0.441 -0.351 -2.967
H -0.972 -1.691 0.818
H -1.772 1.562 -0.985
C 1.632 -0.924 0.660
H -2.592 0.717 -2.299
H 1.528 -1.912 1.115
H -0.066 -0.835 2.854
C -1.767 0.652 -1.591
N -0.823 0.377 1.275
N 2.300 2.513 1.118
Br 2.383 0.278 -2.312
H 0.015 0.921 3.101
C 0.535 -0.774 -0.397
H 2.216 -0.213 2.600
C 1.538 0.098 1.803

**N#C[C@H]1CN[C@@H]2[C@@H](C1)[C@H](Br)CC[C@@H]2Cl, C10H14BrClN2**

Frequencies (harmonic, cm-1): 42, 69, 86, 101, 148, 166, 203, 220, 248, 287, 307, 353, 365, 387, 430, 482, 524, 539, 558, 562, 614, 696, 752, 760, 854, 877, 904, 907, 938, 986, 1015, 1043, 1061, 1065, 1082, 1104, 1135, 1144, 1167, 1176, 1192, 1200, 1230, 1252, 1265, 1279, 1301, 1315, 1320, 1339, 1346, 1361, 1368, 1376, 1383, 1399, 1401, 1421, 1484, 1495, 1498, 1523, 1531, 2294, 2962, 2987, 3030, 3046, 3052, 3056, 3062, 3070, 3094, 3104, 3108, 3114, 3117, 3528
Zero-point energy: 146.2 kcal/mol
Entropy at 298.15 K (vibrations below 60 cm^-1 counted as 60): 485.2 J/(mol K)
Rotational constants (GHz): 0.462, 0.404, 0.238

28
C10H14BrClN2
Br 1.328 2.079 -2.424
H -2.815 -0.507 0.683
H -1.314 2.503 -1.089
H 0.496 1.326 0.359
C -0.701 -0.449 0.337
H 1.422 0.056 2.321
H -0.870 -0.294 2.350
H -2.531 -0.232 -1.730
H 1.857 -0.807 -1.279
H -3.409 1.151 -1.090
N 4.283 -1.937 1.406
H -0.798 -1.335 -0.307
C 0.395 0.440 -0.272
C -2.437 0.660 -1.102
C -1.373 1.588 -1.679
Cl -2.156 1.599 1.432
H -1.631 1.871 -2.698
C 1.028 -0.925 2.029
N -0.394 -0.901 1.694
C -2.079 0.196 0.298
H 2.553 0.368 -0.186
C -0.028 0.890 -1.662
H 1.325 -2.326 0.457
H 1.183 -1.607 2.863
C 1.793 -1.400 0.799
C 1.726 -0.329 -0.306
C 3.182 -1.713 1.134
H -0.036 0.034 -2.338

**C[Si](C)(C)c1cccc(C(F)F)c1, C10H14F2Si**

Frequencies (harmonic, cm-1): 15, 20, 80, 87, 151, 156, 169, 174, 182, 191, 197, 208, 252, 286, 343, 370, 426, 477, 494, 555, 630, 670, 676, 697, 703, 708, 736, 768, 771, 808, 863, 864, 869, 904, 932, 958, 1004, 1014, 1096, 1113, 1121, 1152, 1197, 1263, 1287, 1289, 1292, 1296, 1352, 1384, 1405, 1445, 1458, 1459, 1461, 1470, 1471, 1478, 1517, 1626, 1646, 3028, 3028, 3028, 3083, 3109, 3110, 3112, 3113, 3115, 3115, 3171, 3173, 3193, 3210
Zero-point energy: 134.8 kcal/mol
Entropy at 298.15 K (vibrations below 60 cm^-1 counted as 60): 510.8 J/(mol K)
Rotational constants (GHz): 1.217, 0.382, 0.322

27
C10H14F2Si
H 1.026 -2.844 -0.732
H 2.291 0.608 -2.904
F -3.869 -0.102 -0.776
C -1.987 0.774 2.155
H -3.860 1.739 -0.051
H -0.477 0.820 3.673
H 0.566 0.908 -2.705
C -2.253 0.546 0.808
C -1.220 0.203 -0.058
H 1.348 0.214 2.144
C -0.687 0.651 2.626
C 1.073 -2.087 -1.515
H 0.111 -2.082 -2.030
H 3.895 -0.726 -0.582
C 0.342 0.305 1.755
H 3.082 -1.178 0.914
C 1.518 0.858 -2.175
H 1.835 -2.391 -2.235
C -3.647 0.722 0.281
F -4.563 0.409 1.236
H -1.455 0.024 -1.100
Si 1.460 -0.406 -0.802
H -2.793 1.031 2.828
C 0.098 0.073 0.398
C 3.092 -0.448 0.103
H 3.341 0.526 0.527
H 1.733 1.853 -1.783

**COC(=O)C[C@H](N=O)c1ccc([N+](=O)[O-])cc1, C10H10N2O5**

Frequencies (harmonic, cm-1): 23, 39, 41, 47, 57, 92, 119, 151, 169, 173, 192, 232, 286, 301, 342, 360, 417, 429, 457, 524, 528, 586, 630, 650, 699, 708, 731, 766, 811, 840, 852, 875, 876, 933, 979, 988, 998, 1033, 1036, 1113, 1127, 1134, 1186, 1194, 1200, 1201, 1218, 1237, 1288, 1316, 1337, 1347, 1386, 1410, 1448, 1454, 1482, 1497, 1508, 1536, 1588, 1597, 1652, 1657, 1795, 3068, 3069, 3079, 3132, 3153, 3186, 3187, 3193, 3236, 3236
Zero-point energy: 125.0 kcal/mol
Entropy at 298.15 K (vibrations below 60 cm^-1 counted as 60): 542.2 J/(mol K)
Rotational constants (GHz): 1.477, 0.175, 0.173

27
C10H10N2O5
H -0.379 1.662 0.688
O 5.035 -1.672 -1.932
H 2.052 -0.069 -3.791
H -0.170 0.348 -2.742
C 2.857 -0.922 -2.005
H -0.282 0.316 1.812
C 1.858 -0.334 -2.764
H 1.262 -1.340 0.926
C -0.933 -0.202 -0.190
H -3.904 2.673 2.770
C -3.492 1.831 3.320
O -1.785 -1.683 1.322
H -3.304 2.099 4.352
O 4.304 -0.846 -3.798
H -1.637 0.175 -0.934
C 0.403 -0.453 -0.837
C -2.244 1.088 1.499
C 1.429 -1.052 -0.104
O -3.241 1.068 0.824
O -2.215 1.463 2.781
N 4.166 -1.166 -2.626
H -4.178 0.991 3.257
N -1.499 -1.563 0.160
C 2.667 -1.290 -0.683
C 0.625 -0.105 -2.168
C -0.866 0.736 0.997
H 3.472 -1.752 -0.135

**CP(C)[C@H]1C(=O)N[C@@H]1S, C5H10NOPS**

Frequencies (harmonic, cm-1): 62, 65, 125, 132, 189, 204, 219, 255, 266, 290, 307, 363, 410, 525, 600, 666, 687, 728, 778, 810, 836, 890, 915, 949, 966, 977, 1005, 1064, 1149, 1160, 1208, 1260, 1320, 1335, 1343, 1370, 1465, 1473, 1481, 1486, 1842, 2693, 3029, 3033, 3068, 3102, 3120, 3122, 3125, 3129, 3617
Zero-point energy: 91.8 kcal/mol
Entropy at 298.15 K (vibrations below 60 cm^-1 counted as 60): 436.0 J/(mol K)
Rotational constants (GHz): 1.789, 0.797, 0.681

19
C5H10NOPS
C 0.579 -0.216 1.268
H -1.231 2.963 -0.971
H -2.886 0.605 -0.716
C 0.829 -1.664 -0.227
O 0.422 0.557 2.175
H -0.362 2.402 0.479
C -2.008 0.118 -0.293
H 1.758 0.337 -0.522
P -0.539 0.667 -1.253
H 0.525 2.834 -1.000
H -1.935 0.373 0.764
H -2.148 -0.958 -0.398
N 0.569 -1.586 1.202
S 2.334 -2.515 -0.737
H 0.478 -2.299 1.907
H 3.167 -1.749 -0.022
C 0.804 -0.111 -0.248
C -0.385 2.379 -0.611
H 0.029 -2.138 -0.797